**Bond lengths and angles (computed, gas phase, atoms numbered as in the SMILES, hydrogens last)**

CC(C)c1c(N)cccc1Cl:

bond      length (Å)
C1-C2     1.531
C2-C3     1.531
C2-C4     1.516
C4:C5     1.411
C5-N6     1.399
C5:C7     1.397
C7:C8     1.384
C8:C9     1.386
C9:C10    1.389
C10-Cl11  1.743
C10:C4    1.400
C1-H12    1.090
C1-H13    1.089
C1-H14    1.090
C2-H15    1.087
C3-H16    1.090
C3-H17    1.088
C3-H18    1.089
N6-H19    1.007
N6-H20    1.004
C7-H21    1.082
C8-H22    1.080
C9-H23    1.079

angle        value (degrees)
C1-C2-C3     112.6
C1-C2-C4     112.8
C3-C2-C4     113.2
C2-C4-C5     122.7
C2-C4-C10    121.2
C5-C4-C10    116.1
C4-C5-N6     121.6
C4-C5-C7     120.6
N6-C5-C7     117.7
C5-C7-C8     121.0
C7-C8-C9     119.9
C8-C9-C10    118.6
C9-C10-Cl11  115.7
C9-C10-C4    123.7

CO/N=C\CC(=O)c1cnnc(F)n1:

bond     length (Å)
C1-O2    1.423
O2-N3    1.397
N3=C4    1.276
C4-C5    1.500
C5-C6    1.514
C6=O7    1.207
C6-C8    1.503
C8:C9    1.397
C9:N10   1.325
N10:N11  1.336
N11:C12  1.316
C12-F13  1.314
C12:N14  1.324
N14:C8   1.323
C1-H15   1.088
C1-H16   1.088
C1-H17   1.086
C4-H18   1.080
C5-H19   1.090
C5-H20   1.091
C9-H21   1.079

angle        value (degrees)
C1-O2-N3     108.6
O2-N3-C4     110.4
N3-C4-C5     125.5
C4-C5-C6     115.1
C5-C6-O7     123.3
C5-C6-C8     117.2
O7-C6-C8     119.4
C6-C8-C9     121.1
C6-C8-N14    118.2
C9-C8-N14    120.7
C8-C9-N10    121.3
C9-N10-N11   118.5
N10-N11-C12  116.9
N11-C12-F13  115.3

CP(C)c1cc([S@@](C)=O)no1:

bond     length (Å)
C1-P2    1.838
P2-C3    1.836
P2-C4    1.820
C4:C5    1.361
C5:C6    1.417
C6-S7    1.789
S7-C8    1.796
S7=O9    1.478
C6:N10   1.307
N10:O11  1.391
O11:C4   1.357
C1-H12   1.090
C1-H13   1.089
C1-H14   1.089
C3-H15   1.089
C3-H16   1.090
C3-H17   1.089
C5-H18   1.074
C8-H19   1.087
C8-H20   1.088
C8-H21   1.087

angle       value (degrees)
C1-P2-C3    99.5
C1-P2-C4    98.5
C3-P2-C4    99.0
P2-C4-C5    130.8
P2-C4-O11   119.8
C5-C4-O11   109.4
C4-C5-C6    103.4
C5-C6-S7    124.9
C5-C6-N10   112.8
S7-C6-N10   122.3
C6-S7-C8    95.3
C6-S7-O9    105.4
C8-S7-O9    108.1
C6-N10-O11  105.1

C#C[C@@H](c1nccc(S)n1)[C@@H]1CC[C@@H](NO)CN1:

bond     length (Å)
C1#C2    1.205
C2-C3    1.464
C3-C4    1.512
C4:N5    1.332
N5:C6    1.336
C6:C7    1.382
C7:C8    1.394
C8-S9    1.752
C8:N10   1.333
C3-C11   1.538
C11-C12  1.522
C12-C13  1.525
C13-C14  1.524
C14-N15  1.460
N15-O16  1.441
C14-C17  1.520
C17-N18  1.457
N10:C4   1.336
N18-C11  1.457
C1-H19   1.062
C3-H20   1.090
C6-H21   1.082
C7-H22   1.079
S9-H23   1.337
C11-H24  1.100
C12-H25  1.091
C12-H26  1.093
C13-H27  1.089
C13-H28  1.096
C14-H29  1.091
N15-H30  1.017
O16-H31  0.959
C17-H32  1.103
C17-H33  1.089
N18-H34  1.013

angle      value (degrees)
C1-C2-C3   178.4
C2-C3-C4   110.4
C2-C3-C11  110.9
C4-C3-C11  110.9
C3-C4-N5   117.0
C3-C4-N10  116.4
N5-C4-N10  126.6
C4-N5-C6   115.9
N5-C6-C7   122.9
C6-C7-C8   116.2
C7-C8-S9   119.6
C7-C8-N10  122.1
S9-C8-N10  118.3
C8-N10-C4  116.4